Conformers (computed, isolated molecules, atoms numbered as in the SMILES, hydrogens last, machine-learned potential, ±0.1 kcal/mol)

CS(=O)(=O)CC(=O)/C=C(/O)C=O:

| conformer | shape | relative energy (kcal/mol) |
| --- | --- | --- |
| 1 | C1-S2-C5-C6 65°; S2-C5-C6-O7 -91°; C5-C6-C8-C9 167°; C8-C9-O10-H19 180°; C8-C9-C11-O12 180°; hydrogen bond O10-H···O12 1.98 Å | 0.00 |
| 2 | C1-S2-C5-C6 166°; S2-C5-C6-O7 -120°; C5-C6-C8-C9 -169°; C8-C9-O10-H19 -179°; C8-C9-C11-O12 -179°; hydrogen bond O10-H···O12 1.98 Å | 2.06 |
| 3 | C1-S2-C5-C6 -81°; S2-C5-C6-O7 -102°; C5-C6-C8-C9 -152°; C8-C9-O10-H19 -179°; C8-C9-C11-O12 -180°; hydrogen bond O10-H···O12 1.98 Å | 2.93 |

CN(/C=C/Cl)CCc1ccccc1:

| conformer | shape | relative energy (kcal/mol) |
| --- | --- | --- |
| 1 | C1-N2-C3-C4 3°; C1-N2-C6-C7 86°; N2-C6-C7-C8 -59°; C6-C7-C8-C9 104° | 0.00 |
| 2 | C1-N2-C3-C4 7°; C1-N2-C6-C7 67°; N2-C6-C7-C8 64°; C6-C7-C8-C9 74° | 0.16 |
| 3 | C1-N2-C3-C4 7°; C1-N2-C6-C7 67°; N2-C6-C7-C8 -180°; C6-C7-C8-C9 90° | 0.19 |
| 4 | C1-N2-C3-C4 -155°; C1-N2-C6-C7 72°; N2-C6-C7-C8 176°; C6-C7-C8-C9 -86° | 1.10 |

C=CC[C@@H](F)Cc1ccc(N)cc1:

| conformer | shape | relative energy (kcal/mol) |
| --- | --- | --- |
| 1 | C1-C2-C3-C4 121°; C2-C3-C4-F5 61°; C3-C4-C6-C7 68°; C4-C6-C7-C8 74°; C9-C10-N11-H24 26° | 0.00 |
| 2 | C1-C2-C3-C4 122°; C2-C3-C4-F5 171°; C3-C4-C6-C7 -51°; C4-C6-C7-C8 112°; C9-C10-N11-H24 28° | 0.04 |
| 3 | C1-C2-C3-C4 122°; C2-C3-C4-F5 62°; C3-C4-C6-C7 -51°; C4-C6-C7-C8 106°; C9-C10-N11-H24 -27° | 0.48 |
| 4 | C1-C2-C3-C4 116°; C2-C3-C4-F5 167°; C3-C4-C6-C7 173°; C4-C6-C7-C8 77°; C9-C10-N11-H24 27° | 0.64 |
| 5 | C1-C2-C3-C4 121°; C2-C3-C4-F5 60°; C3-C4-C6-C7 178°; C4-C6-C7-C8 -95°; C9-C10-N11-H24 156° | 0.67 |

CN(C)CC(O)(O)c1ccco1:

| conformer | shape | relative energy (kcal/mol) |
| --- | --- | --- |
| 1 | C1-N2-C4-C5 -147°; N2-C4-C5-O6 -78°; C4-C5-O6-H21 176°; C4-C5-O7-H22 -33°; C4-C5-C8-C9 -117°; hydrogen bond O7-H···N2 2.04 Å | 0.00 |
| 2 | C1-N2-C4-C5 -87°; N2-C4-C5-O6 -160°; C4-C5-O6-H21 -174°; C4-C5-O7-H22 25°; C4-C5-C8-C9 -129°; hydrogen bond O7-H···N2 2.04 Å | 1.16 |
| 3 | C1-N2-C4-C5 152°; N2-C4-C5-O6 -28°; C4-C5-O6-H21 9°; C4-C5-O7-H22 -178°; C4-C5-C8-C9 88°; hydrogen bond O6-H···N2 1.96 Å | 3.33 |

CC(=O)Nc1cscc1C(C)(C)C:

| conformer | shape | relative energy (kcal/mol) |
| --- | --- | --- |
| 1 | C1-C2-N4-C5 177°; C2-N4-C5-C6 2°; C8-C9-C10-C11 118° | 0.00 |
| 2 | C1-C2-N4-C5 0°; C2-N4-C5-C6 -75°; C8-C9-C10-C11 120° | 1.38 |
| 3 | C1-C2-N4-C5 -179°; C2-N4-C5-C6 1°; C8-C9-C10-C11 175° | 3.13 |
| 4 | C1-C2-N4-C5 0°; C2-N4-C5-C6 1°; C8-C9-C10-C11 0° | 3.87 |

O=[N+]([O-])/C=C/OP(=O)(O)O:

| conformer | shape | relative energy (kcal/mol) |
| --- | --- | --- |
| 1 | O1-N2-C4-C5 2°; C4-C5-O6-P7 171°; C5-O6-P7-O8 35°; O6-P7-O9-H13 151°; O6-P7-O10-H14 -92° | 0.00 |
| 2 | O1-N2-C4-C5 180°; C4-C5-O6-P7 17°; C5-O6-P7-O8 -50°; O6-P7-O9-H13 99°; O6-P7-O10-H14 -149° | 0.38 |
| 3 | O1-N2-C4-C5 1°; C4-C5-O6-P7 -179°; C5-O6-P7-O8 178°; O6-P7-O9-H13 100°; O6-P7-O10-H14 -165° | 1.08 |
| 4 | O1-N2-C4-C5 1°; C4-C5-O6-P7 3°; C5-O6-P7-O8 178°; O6-P7-O9-H13 100°; O6-P7-O10-H14 -148° | 1.81 |

14
O=[N+]([O-])/C=C/OP(=O)(O)O conformer 1, 0.00 kcal/mol
O -0.07 -2.17 2.49
N -0.41 -2.66 1.42
O -0.79 -3.82 1.27
C -0.39 -1.85 0.23
C 0.03 -0.59 0.31
O 0.07 0.17 -0.81
P 0.36 1.74 -0.69
O 1.27 2.11 0.37
O -1.10 2.32 -0.61
O 0.78 2.08 -2.16
H -0.73 -2.35 -0.66
H 0.37 -0.14 1.24
H -1.13 3.13 -0.10
H 1.73 2.03 -2.29

14
O=[N+]([O-])/C=C/OP(=O)(O)O conformer 2, 0.38 kcal/mol
O -1.93 -1.89 -2.37
N -1.06 -1.03 -2.38
O -0.50 -0.62 -3.38
C -0.71 -0.48 -1.09
C 0.24 0.45 -1.05
O 0.69 1.07 0.08
P 0.45 0.51 1.55
O -0.92 0.15 1.88
O 1.10 1.65 2.40
O 1.51 -0.64 1.62
H -1.27 -0.88 -0.26
H 0.72 0.81 -1.94
H 0.44 2.27 2.75
H 1.23 -1.36 2.19

14
O=[N+]([O-])/C=C/OP(=O)(O)O conformer 3, 1.08 kcal/mol
O -1.25 2.61 1.20
N -1.34 1.70 2.02
O -1.82 1.81 3.14
C -0.85 0.39 1.66
C -0.30 0.22 0.46
O 0.17 -1.01 0.12
P 0.86 -1.28 -1.29
O 1.33 -2.65 -1.43
O 1.96 -0.16 -1.42
O -0.26 -0.76 -2.26
H -0.97 -0.36 2.42
H -0.21 1.02 -0.25
H 2.84 -0.49 -1.19
H -0.14 -1.04 -3.17

14
O=[N+]([O-])/C=C/OP(=O)(O)O conformer 4, 1.81 kcal/mol
O -1.10 0.35 -3.21
N -1.63 0.10 -2.14
O -2.82 -0.13 -1.97
C -0.81 0.06 -0.94
C 0.49 0.32 -1.06
O 1.40 0.33 -0.05
P 1.14 -0.03 1.48
O 2.35 0.04 2.27
O 0.42 -1.44 1.45
O -0.04 0.94 1.84
H -1.36 -0.17 -0.05
H 0.93 0.55 -2.02
H 1.04 -2.16 1.63
H -0.01 1.22 2.76